Computed reaction energies (isolated molecules, 298.15 K, from a machine-learned potential, ±2 kJ/mol):

reaction: type; ΔH (kJ/mol); Gibbs energy of reaction (kJ/mol)
- CPNC(C)=O + O → CC(=O)O + CPN: hydrolysis of the C(=O)-N bond; 14; 9
- CPNC(C)=O + C → CC + CPNC=O: exchange of groups with methane; 37; 37
- CPNC(C)=O + ClCl → CC(=O)NPCCl + Cl: chlorination of a saturated carbon; -109; -107
- CPNC(C)=O + ClCl → CPNC(=O)CCl + Cl: chlorination of a saturated carbon; -112; -108